Electron affinities of radicals (computed, isolated molecules, 298.15 K, from a machine-learned potential, ±0.5 kcal/mol):

| radical | anion | electron affinity (kcal/mol) |
| --- | --- | --- |
| CC1[N]CCC1C(N)=O | CC1[N-]CCC1C(N)=O | 34.5 |
| CC1NCC[C]1C(N)=O | CC1NCC[C-]1C(N)=O | 33.4 |
| CC1NCCC1C([NH])=O | CC1NCCC1C([NH-])=O | 68.5 |
| CN(C)CC#C[CH]C=O | CN(C)CC#C[CH-]C=O | 50.4 |
| C1CC2CO[N]C2CS1 | C1CC2CO[N-]C2CS1 | 14.7 |
| COC(=O)[CH]CC#N | COC(=O)[CH-]CC#N | 51.0 |
| COC(=O)C[CH]C#N | COC(=O)C[CH-]C#N | 38.9 |
| CC(CF)CC[NH] | CC(CF)CC[NH-] | 23.3 |
| ClC1C[N]CCO1 | ClC1C[N-]CCO1 | 31.2 |
| CSCCC(C)C[O] | CSCCC(C)C[O-] | 47.7 |